## Calculated electron affinities of radicals (gas phase, 298.15 K, from a machine-learned potential, ±0.7 kcal/mol)

radical: anion; electron affinity (kcal/mol)
Cc1nc(C[N]C#N)sc1F: Cc1nc(C[N-]C#N)sc1F; 70.6
Cc1nc(F)c([NH])nc1C(C)c1nnon1: Cc1nc(F)c([NH-])nc1C(C)c1nnon1; 62.0
Cc1nc([N]C(=O)c2cccnc2)n(C(F)F)c1CO: Cc1nc([N-]C(=O)c2cccnc2)n(C(F)F)c1CO; 79.9
Cc1nc(NC(=O)c2cccnc2)n(C(F)F)c1C[O]: Cc1nc(NC(=O)c2cccnc2)n(C(F)F)c1C[O-]; 70.6
Cc1nc([N]C(C)c2cccc3cccc(CCO)c23)no1: Cc1nc([N-]C(C)c2cccc3cccc(CCO)c23)no1; 59.4
Cc1nc(NC(C)c2cccc3cccc(CC[O])c23)no1: Cc1nc(NC(C)c2cccc3cccc(CC[O-])c23)no1; 55.4
CC1=NC(OCc2cnns2)=N[N]1: Cc1nc(OCc2cnns2)n[n-]1; 76.2